Calculated electron affinities of radicals (isolated molecules, 298.15 K, ±0.02 eV)

radical	anion	electron affinity (eV)
CC(C)CC(N)CC[NH]	CC(C)CC(N)CC[NH-]	1.172
CC(C)CC([NH])CCN	CC(C)CC([NH-])CCN	1.199
CC(C)CC([NH])CF	CC(C)CC([NH-])CF	1.271
CC(C)CC([NH])CC#N	CC(C)CC([NH-])CC#N	1.590
CC(C)CC(N)[CH]C#N	CC(C)CC(N)[CH-]C#N	1.635